# Reaction energies (calculated, isolated molecules, 298.15 K, ±0.8 kcal/mol)

| reaction | type | reaction enthalpy (kcal/mol) | ΔG (kcal/mol) | log10 K |
| --- | --- | --- | --- | --- |
| CSC(CCNC(C)=O)CN(C)C + ClCl → CC(=O)NCCC(CN(C)C)SCCl + Cl | chlorination of a saturated carbon | -29.5 | -28.3 | 20.7 |